**Electron affinities of radicals, computed (gas phase, 298.15 K, from a machine-learned potential, ±0.02 eV)**

radical: anion; electron affinity (eV)
CCc1cc(C([NH])=O)on1: CCc1cc(C([NH-])=O)on1; 3.364
CCc1cc(C[NH])no1: CCc1cc(C[NH-])no1; 1.132
CCc1cc([N]C(C)=O)no1: CCc1cc([N-]C(C)=O)no1; 3.021
[CH2]C(=O)Nc1cc(CC)on1: [CH2-]C(=O)Nc1cc(CC)on1; 2.066